Relaxed molecules, calculated positions (bohr). Atoms in no particular order

atom x y z
H1 6.593 0.053 4.859
H2 0.523 -4.377 -0.866
C3 0.541 0.421 2.301
C4 5.127 0.140 3.439
C5 -0.466 0.369 -2.065
H6 -0.523 2.171 2.602
H7 -0.763 4.478 -1.913
H8 0.589 0.231 -3.841
H9 -2.398 -5.450 -2.140
O10 1.451 0.305 -0.214
C11 -1.929 2.797 -1.989
H12 -5.595 1.286 -2.134
O13 -2.135 -1.659 -1.854
H14 -0.083 -4.076 -4.154
C15 2.708 0.295 4.101
C16 -4.436 2.962 -2.050
H17 -5.365 4.780 -2.021
H18 5.680 0.097 1.477
H19 -0.765 -1.141 2.660
C20 -0.938 -4.016 -2.274
H21 2.182 0.335 6.080

Bonds of each atom but hydrogen, with their lengths:
C3: H6 2.070, O10 2.677, C15 2.820, H19 2.067
C4: H1 2.043, C15 2.513, H18 2.039
C5: H8 2.070, O10 2.666, C11 2.836, O13 2.635
O10: C3 2.677, C5 2.666
C11: C5 2.836, H7 2.047, C16 2.513
O13: C5 2.635, C20 2.677
C15: C3 2.820, C4 2.513, H21 2.048
C16: C11 2.513, H12 2.039, H17 2.042
C20: H2 2.061, H9 2.051, O13 2.677, H14 2.066

Double bonds: C4=C15, C11=C16

SMILES: C=CCO[C@H](C=C)OC

Atoms in the order of the SMILES: C4, C15, C3, O10, C5, C11, C16, O13, C20

atom x y z
C1 -1.161 3.958 1.091
C2 3.388 1.109 -1.988
H3 7.019 -0.961 -1.787
H4 2.830 3.069 -2.137
H5 -1.266 4.417 -0.917
C6 -1.938 0.734 4.419
H7 -5.977 2.695 1.886
C8 -0.656 -0.668 0.004
H9 2.781 0.443 1.966
H10 3.064 -2.269 0.084
C11 -1.369 -3.395 0.643
H12 -0.767 -6.913 -0.865
N13 -0.461 -5.089 -1.347
H14 -1.203 -0.360 -1.975
C15 6.041 0.520 -2.795
H16 -3.403 -3.560 0.962
H17 -2.308 5.330 2.117
H18 0.791 4.185 1.705
H19 3.358 -2.220 -4.501
C20 -4.942 1.257 0.833
H21 -0.434 -3.945 2.400
H22 -5.153 1.667 -1.178
H23 -2.788 -1.080 4.903
C24 -2.150 1.288 1.591
H25 7.225 2.056 -3.427
H26 3.571 0.781 -6.188
H27 -2.918 2.190 5.499
H28 -5.840 -0.556 1.213
C29 3.847 -0.239 -4.443
H30 0.026 0.708 5.042
H31 -1.440 -4.776 -2.959
C32 2.237 -0.381 0.152

Bonds of each atom but hydrogen, with their lengths:
C1: H5 2.062, H17 2.062, H18 2.059, C24 2.891
C2: H4 2.043, C15 2.835, C29 2.838, C32 2.850
C6: H23 2.061, C24 2.890, H27 2.061, H30 2.061
C8: C11 2.890, H14 2.076, C24 2.929, C32 2.911
C11: C8 2.890, N13 2.767, H16 2.065, H21 2.065
N13: C11 2.767, H12 1.911, H31 1.912
C15: C2 2.835, H3 2.041, H25 2.040, C29 2.847
C20: H7 2.061, H22 2.063, C24 2.893, H28 2.059
C24: C1 2.891, C6 2.890, C8 2.929, C20 2.893
C29: C2 2.838, C15 2.847, H19 2.041, H26 2.040
C32: C2 2.850, C8 2.911, H9 2.065, H10 2.062

SMILES: CC(C)(C)[C@H](CN)CC1CC1

Atoms in the order of the SMILES: C6, C24, C1, C20, C8, C11, N13, C32, C2, C15, C29

atom x y z
H1 2.745 2.530 -2.759
P2 2.101 -0.093 0.997
O3 -2.680 -1.164 2.002
H4 -4.837 -1.896 -0.737
H5 2.853 -4.419 -0.261
C6 3.521 -2.587 -0.922
H7 3.097 -2.359 -2.921
H8 -4.560 2.257 2.398
H9 5.172 2.884 -0.445
H10 -1.911 1.796 4.441
C11 -3.521 0.890 3.535
H12 2.218 4.363 0.016
N13 -1.064 -0.212 0.084
O14 -4.339 -1.510 -2.455
H15 5.559 -2.513 -0.633
C16 3.142 2.691 -0.750
C17 -1.985 -0.599 -2.348
O18 -0.759 -0.112 -4.198
H19 -4.745 0.053 4.954

Bonds of each atom but hydrogen, with their lengths:
P2: C6 3.452, N13 3.296, C16 3.448
O3: C11 2.697, N13 2.683
C6: P2 3.452, H5 2.059, H7 2.056, H15 2.060
C11: O3 2.697, H8 2.059, H10 2.058, H19 2.052
N13: P2 3.296, O3 2.683, C17 2.629
O14: H4 1.830, C17 2.526
C16: H1 2.054, P2 3.448, H9 2.062, H12 2.058
C17: N13 2.629, O14 2.526, O18 2.272
O18: C17 2.272

Double bond: C17=O18

SMILES: CON(C(=O)O)P(C)C

Atoms in the order of the SMILES: C11, O3, N13, C17, O18, O14, P2, C16, C6

atom x y z
C1 -2.413 -1.985 3.812
H2 2.116 -3.436 -0.674
H3 -1.578 -6.524 -0.816
C4 -1.467 -2.995 1.282
H5 -1.452 -6.890 2.495
C6 0.234 4.742 -1.758
H7 -2.082 -2.258 -2.705
H8 -0.311 5.874 -3.388
H9 -1.570 -3.050 5.361
H10 3.765 2.626 -4.538
H11 -4.302 -5.964 1.038
H12 2.262 -3.918 2.627
O13 4.500 3.709 0.945
H14 -4.754 -1.654 -0.745
O15 0.652 0.804 -3.936
O16 -2.126 1.119 -0.726
H17 -1.906 -0.004 4.051
H18 -4.462 -2.154 3.958
O19 4.693 4.108 -3.961
C20 -0.384 2.015 -2.284
C21 -2.704 -1.549 -0.878
H22 5.001 8.433 0.134
C23 -2.251 -5.755 0.974
H24 -0.737 5.412 -0.078
O25 4.205 7.918 -1.416
C26 1.407 -2.771 1.144
H27 2.046 -0.832 1.417
P28 3.616 4.985 -1.334

Bonds of each atom but hydrogen, with their lengths:
C1: C4 2.884, H9 2.060, H17 2.059, H18 2.061
C4: C1 2.884, C21 2.879, C23 2.886, C26 2.886
C6: H8 2.058, C20 2.845, H24 2.053, P28 3.417
O13: P28 2.757
O15: C20 2.295
O16: C20 2.503, C21 2.734
O19: H10 1.841, P28 2.972
C20: C6 2.845, O15 2.295, O16 2.503
C21: C4 2.879, H7 2.056, H14 2.057, O16 2.734
C23: H3 2.061, C4 2.886, H5 2.059, H11 2.063
O25: H22 1.817, P28 2.993
C26: H2 2.062, C4 2.886, H12 2.061, H27 2.060
P28: C6 3.417, O13 2.757, O19 2.972, O25 2.993

Double bonds: O13=P28, O15=C20

SMILES: CC(C)(C)COC(=O)CP(=O)(O)O

Atoms in the order of the SMILES: C26, C4, C23, C1, C21, O16, C20, O15, C6, P28, O13, O25, O19

atom x y z
C1 2.874 0.536 -1.603
N2 -0.165 -0.057 3.776
H3 -1.978 2.537 1.518
C4 -0.130 1.670 1.714
H5 1.287 3.121 2.021
O6 -3.479 -1.102 -1.132
O7 -0.544 -1.892 -4.130
N8 0.465 0.560 -0.806
N9 4.991 0.601 -2.163
H10 -1.938 -2.834 -4.824
H11 1.523 -0.900 4.055
H12 -1.519 -1.382 3.557
C13 -1.384 -0.860 -1.981

Bonds of each atom but hydrogen, with their lengths:
C1: N8 2.538, N9 2.191
N2: C4 2.690, H11 1.907, H12 1.907
C4: N2 2.690, H3 2.051, H5 2.051, N8 2.817
O6: C13 2.273
O7: H10 1.820, C13 2.528
N8: C1 2.538, C4 2.817, C13 2.611
N9: C1 2.191
C13: O6 2.273, O7 2.528, N8 2.611

Double bond: O6=C13
Triple bond: C1#N9

SMILES: N#CN(CN)C(=O)O

Atoms in the order of the SMILES: N9, C1, N8, C4, N2, C13, O6, O7

atom x y z
H1 -0.531 3.725 -2.028
H2 0.051 -3.281 -0.618
C3 -3.036 -0.570 -3.804
H4 -2.425 -1.200 3.650
H5 0.916 -0.110 9.198
H6 -3.887 1.189 -4.465
C7 0.928 -2.706 -2.392
H8 -2.907 2.018 4.260
H9 0.626 -4.202 -3.778
C10 2.216 1.352 3.025
C11 -2.026 0.309 4.998
C12 1.084 0.526 -5.826
C13 1.204 1.641 0.773
H14 -2.894 -0.164 6.799
H15 3.109 0.775 -5.555
H16 2.953 -2.518 -2.065
C17 -0.198 -0.239 -3.350
H18 0.791 -0.926 -7.261
H19 -3.989 -1.132 -2.067
H20 3.967 0.663 7.675
C21 0.768 0.672 5.288
H22 -3.367 -2.020 -5.231
H23 0.307 2.297 -6.541
C24 1.947 0.394 7.511
C25 0.163 1.878 -1.455
H26 4.235 1.622 3.254

Bonds of each atom but hydrogen, with their lengths:
C3: H6 2.063, C17 2.893, H19 2.059, H22 2.061
C7: H2 2.061, H9 2.062, H16 2.060, C17 2.876
C10: C13 2.486, C21 2.771, H26 2.050
C11: H4 2.062, H8 2.059, H14 2.054, C21 2.832
C12: H15 2.058, C17 2.891, H18 2.062, H23 2.062
C13: C10 2.486, C25 2.471
C17: C3 2.893, C7 2.876, C12 2.891, C25 2.864
C21: C10 2.771, C11 2.832, C24 2.532
C24: H5 2.040, H20 2.044, C21 2.532
C25: H1 2.055, C13 2.471, C17 2.864

Double bonds: C10=C13, C13=C25, C21=C24

SMILES: C=C(C)C=C=CC(C)(C)C

Atoms in the order of the SMILES: C24, C21, C11, C10, C13, C25, C17, C12, C3, C7